# Bond dissociation enthalpies, computed (gas phase, 298.15 K, ±2 kJ/mol)

## N#Cc1ccccc1CN

| bond | radicals formed | bond dissociation enthalpy (kJ/mol) |
| --- | --- | --- |
| C-C | [C]#N + NCc1[c]cccc1 | 563.2 |
| C-C | N#Cc1[c]cccc1 + [CH2]N | 410.4 |
| C-N | [CH2]c1ccccc1C#N + [NH2] | 306.1 |
| C-H | N#Cc1[c]cccc1CN + [H] | 477.9 |
| C-H | N#Cc1c[c]ccc1CN + [H] | 475.4 |
| C-H | N#Cc1cc[c]cc1CN + [H] | 472.2 |
| C-H | N#Cc1ccc[c]c1CN + [H] | 473.4 |
| C-H | N#Cc1ccccc1[CH]N + [H] | 326.6 |
| N-H | N#Cc1ccccc1C[NH] + [H] | 424.2 |

## CCc1cccc2ccc(C=O)cc12

| bond | radicals formed | bond dissociation enthalpy (kJ/mol) |
| --- | --- | --- |
| C-C | [CH3] + [CH2]c1cccc2ccc(C=O)cc12 | 319.1 |
| C-C | [CH2]C + O=Cc1ccc2ccc[c]c2c1 | 428.9 |
| C-C | CCc1cccc2cc[c]cc12 + [CH]=O | 418.2 |
| C-H | [CH2]Cc1cccc2ccc(C=O)cc12 + [H] | 423.9 |
| C-H | C[CH]c1cccc2ccc(C=O)cc12 + [H] | 362.2 |
| C-H | CCc1[c]ccc2ccc(C=O)cc12 + [H] | 471.0 |
| C-H | CCc1c[c]cc2ccc(C=O)cc12 + [H] | 471.6 |
| C-H | CCc1cc[c]c2ccc(C=O)cc12 + [H] | 474.9 |
| C-H | CCc1cccc2[c]cc(C=O)cc12 + [H] | 472.8 |
| C-H | CCc1cccc2c[c]c(C=O)cc12 + [H] | 477.7 |
| C-H | CCc1cccc2ccc([C]=O)cc12 + [H] | 380.6 |
| C-H | CCc1cccc2ccc(C=O)[c]c12 + [H] | 470.8 |